# Conformers of O=C(N[C@H]1CO1)[C@H]1Cc2c[nH]nc2N1 (computed, gas phase, atoms numbered as in the SMILES, hydrogens last, from a machine-learned potential, ±0.1 kcal/mol)

conformer	shape	ΔE (kcal/mol)
1	O1-C2-N3-C4 -6°; C2-N3-C4-C5 177°; O1-C2-C7-C8 73°	0.00
2	O1-C2-N3-C4 -9°; C2-N3-C4-C5 -178°; O1-C2-C7-C8 88°	2.36
3	O1-C2-N3-C4 -10°; C2-N3-C4-C5 176°; O1-C2-C7-C8 -126°	3.39